**Calculated isomers of C12H12O3 (isolated molecules, 298.15 K, ±1 kJ/mol)**

isomer: enthalpy above the lowest of these (kJ/mol)
C=CC(=O)/C=C/[C@H](O)Oc1ccccc1: 0
C=CC(=O)/C=C\[C@H](O)Oc1ccccc1: 1